**Conformers (computed, gas phase, atoms numbered as in the SMILES, hydrogens last, ±0.4 kJ/mol)**

**CN(C)/C(=C/C1CCC1)C1CC1**

| conformer | shape | energy above the lowest (kJ/mol) |
| --- | --- | --- |
| 1 | C1-N2-C4-C5 0°; C4-C5-C6-C7 -139°; N2-C4-C10-C11 116° | 0.00 |
| 2 | C1-N2-C4-C5 130°; C4-C5-C6-C7 67°; N2-C4-C10-C11 -108° | 3.88 |
| 3 | C1-N2-C4-C5 0°; C4-C5-C6-C7 -150°; N2-C4-C10-C11 46° | 5.84 |
| 4 | C1-N2-C4-C5 127°; C4-C5-C6-C7 83°; N2-C4-C10-C11 -33° | 8.57 |

**CN(C)/C(=C\C1CCC1)C1CC1**

| conformer | shape | energy above the lowest (kJ/mol) |
| --- | --- | --- |
| 1 | C1-N2-C4-C5 157°; C4-C5-C6-C7 115°; N2-C4-C10-C11 161° | 0.00 |
| 2 | C1-N2-C4-C5 77°; C4-C5-C6-C7 140°; N2-C4-C10-C11 78° | 2.38 |
| 3 | C1-N2-C4-C5 162°; C4-C5-C6-C7 -37°; N2-C4-C10-C11 159° | 3.69 |
| 4 | C1-N2-C4-C5 -137°; C4-C5-C6-C7 -108°; N2-C4-C10-C11 127° | 6.98 |

**COCC(=O)c1cnnc(C#N)n1**

| conformer | shape | energy above the lowest (kJ/mol) |
| --- | --- | --- |
| 1 | C1-O2-C3-C4 76°; O2-C3-C4-O5 -2°; C3-C4-C6-C7 -180° | 0.00 |
| 2 | C1-O2-C3-C4 180°; O2-C3-C4-O5 0°; C3-C4-C6-C7 -179° | 2.84 |
| 3 | C1-O2-C3-C4 167°; O2-C3-C4-O5 124°; C3-C4-C6-C7 157° | 2.88 |
| 4 | C1-O2-C3-C4 -76°; O2-C3-C4-O5 111°; C3-C4-C6-C7 159° | 5.88 |

**CO[C@@H]1CC[C@@H]2CC[C@@H]2C1**

| conformer | shape | energy above the lowest (kJ/mol) |
| --- | --- | --- |
| 1 | C1-O2-C3-C4 -77° | 0.00 |
| 2 | C1-O2-C3-C4 -163° | 0.12 |
| 3 | C1-O2-C3-C4 -67° | 0.38 |
| 4 | C1-O2-C3-C4 63° | 8.35 |
| 5 | C1-O2-C3-C4 -173° | 8.91 |